## Isomers (computed, isolated molecules, 298.15 K)

### C8H8BNO4S (±0.2 kcal/mol)

isomer	enthalpy above the lowest of these (kcal/mol)
O=C1NC(=O)[C@H](c2cccs2)[C@H]1B(O)O	0.0
O=C1NC(=O)[C@H](c2cccs2)[C@@H]1B(O)O	1.3

### C17H26N4O (±0.9 kcal/mol)

isomer	enthalpy above the lowest of these (kcal/mol)
O=C(N[C@H]1CCCCN1)c1cncc(CNC2CCCC2)c1	0.0
CNc1cccc(/N=N/[C@H]2CCC[C@H](NC(C)=O)CC2)c1C	16.5

### C22H27N (±0.3 kcal/mol)

isomer	enthalpy above the lowest of these (kcal/mol)
C(#CC1CCCC1)c1ccc(/C=N/[C@]23CCCC[C@H]2CC3)cc1	0.0
C(#CC1CCCC1)c1ccc(/C=N\[C@]23CCCC[C@H]2CC3)cc1	6.9
C(#CC1CCCC1)c1ccc(/C=N/[C@]23CCCC[C@@H]2CC3)cc1	9.9
C(#CC1CCCC1)c1ccc(/C=N\[C@]23CCCC[C@@H]2CC3)cc1	15.4

### C12H15ClN2O2S4 (±0.3 kcal/mol)

isomer	enthalpy above the lowest of these (kcal/mol)
C=C([C@@H]1CS[C@H](Cl)SC1)S(=O)(=O)[C@H]1CCSc2n[nH]cc21	0.0
C=C([C@@H]1CS[C@@H](Cl)SC1)S(=O)(=O)[C@H]1CCSc2n[nH]cc21	3.7